# Calculated enthalpies of homolysis (gas phase, 298.15 K, machine-learned potential, ±2 kJ/mol)

## C#Cc1nc(CO)co1

bond,radicals formed,enthalpy of homolysis (kJ/mol)
C-O,C#Cc1nc([CH2])co1 + [OH],347
C-H,C#Cc1nc([CH]O)co1 + [H],348
O-H,C#Cc1nc(C[O])co1 + [H],443
C-C,C#Cc1n[c]co1 + [CH2]O,450
C-H,C#Cc1nc(CO)[c]o1 + [H],509
C-H,[C]#Cc1nc(CO)co1 + [H],551
C-C,[C]#C + OCc1co[c]n1,600

## C#Cc1nc(Cl)co1

bond,radicals formed,enthalpy of homolysis (kJ/mol)
C-Cl,C#Cc1n[c]co1 + [Cl],418
C-H,C#Cc1nc(Cl)[c]o1 + [H],515
C-H,[C]#Cc1nc(Cl)co1 + [H],552
C-C,[C]#C + Clc1co[c]n1,602

## C#Cc1nc(N)co1

bond,radicals formed,enthalpy of homolysis (kJ/mol)
N-H,C#Cc1nc([NH])co1 + [H],370
C-N,C#Cc1n[c]co1 + [NH2],462
C-H,C#Cc1nc(N)[c]o1 + [H],486
C-H,[C]#Cc1nc(N)co1 + [H],530
C-C,[C]#C + Nc1co[c]n1,601

## C#Cc1nc(O)co1

bond,radicals formed,enthalpy of homolysis (kJ/mol)
O-H,C#Cc1nc([O])co1 + [H],352
C-O,C#Cc1n[c]co1 + [OH],494
C-H,C#Cc1nc(O)[c]o1 + [H],516
C-H,[C]#Cc1nc(O)co1 + [H],538
C-C,[C]#C + Oc1co[c]n1,602

## C#Cc1nc(OC(C)=O)co1

bond,radicals formed,enthalpy of homolysis (kJ/mol)
C-O,C#Cc1nc([O])co1 + C[C]=O,303
C-C,C#Cc1nc(O[C]=O)co1 + [CH3],404
C-H,C#Cc1nc(OC([CH2])=O)co1 + [H],411
C-O,C#Cc1n[c]co1 + CC([O])=O,445
C-H,C#Cc1nc(OC(C)=O)[c]o1 + [H],514
C-H,[C]#Cc1nc(OC(C)=O)co1 + [H],547
C-C,[C]#C + CC(=O)Oc1co[c]n1,602

## C#Cc1nc(OC)co1

bond,radicals formed,enthalpy of homolysis (kJ/mol)
C-O,C#Cc1nc([O])co1 + [CH3],255
C-H,C#Cc1nc(O[CH2])co1 + [H],412
C-O,C#Cc1n[c]co1 + C[O],451
C-H,C#Cc1nc(OC)[c]o1 + [H],513
C-H,[C]#Cc1nc(OC)co1 + [H],530
C-C,[C]#C + COc1co[c]n1,601

## C#Cc1nc(SC)co1

bond,radicals formed,enthalpy of homolysis (kJ/mol)
C-S,C#Cc1nc([S])co1 + [CH3],281
C-S,C#Cc1n[c]co1 + C[S],387
C-H,C#Cc1nc(S[CH2])co1 + [H],400
C-H,C#Cc1nc(SC)[c]o1 + [H],511
C-H,[C]#Cc1nc(SC)co1 + [H],540
C-C,[C]#C + CSc1co[c]n1,597

## C#Cc1nc([N+](=O)[O-])co1

bond,radicals formed,enthalpy of homolysis (kJ/mol)
C-N,C#Cc1n[c]co1 + O=[N+][O-],307
C-H,C#Cc1nc([N+](=O)[O-])[c]o1 + [H],518
C-H,[C]#Cc1nc([N+](=O)[O-])co1 + [H],564
C-C,[C]#C + O=[N+]([O-])c1co[c]n1,604